Computed heats of reaction (gas phase, 298.15 K, from a machine-learned potential, ±0.02 eV)

| reaction | type | reaction enthalpy (eV) | ΔG (eV) | log10 K |
| --- | --- | --- | --- | --- |
| COCC1=NOCC1 + [H][H] ⇌ COCC1CCON1 | hydrogenation of the C=N bond | -0.544 | -0.145 | 2.5 |
| CS(=O)C1=NOCC1 + ClCl ⇌ CS(=O)C1=NOC(Cl)C1 + Cl | chlorination of a saturated carbon | -1.364 | -1.331 | 22.5 |
| FC(F)(F)C1=NOCC1 + [H][H] ⇌ FC(F)(F)C1CCON1 | hydrogenation of the C=N bond | -0.743 | -0.338 | 5.7 |
| FC1=NOCC1 + ClCl ⇌ FC1=NOC(Cl)C1 + Cl | chlorination of a saturated carbon | -1.365 | -1.337 | 22.6 |
| FCC1=NOCC1 + ClCl ⇌ FCC1=NOCC1Cl + Cl | chlorination of a saturated carbon | -1.225 | -1.200 | 20.3 |
| N#CC1=NOCC1 + [H][H] ⇌ N#CC1CCON1 | hydrogenation of the C=N bond | -0.563 | -0.182 | 3.1 |
| NCC1=NOCC1 + [H][H] ⇌ NCC1CCON1 | hydrogenation of the C=N bond | -0.518 | -0.112 | 1.9 |
| O=C(O)CC1=NOCC1 + CN ⇌ CNC(=O)CC1=NOCC1 + O | condensation of the acid with methylamine | -0.322 | -0.300 | 5.1 |
| O=[N+]([O-])C1=NOCC1 + ClCl ⇌ O=[N+]([O-])C1=NOC(Cl)C1 + Cl | chlorination of a saturated carbon | -1.303 | -1.268 | 21.4 |
| OC1=NOCC1 + ClCl ⇌ OC1=NOC(Cl)C1 + Cl | chlorination of a saturated carbon | -1.408 | -1.382 | 23.4 |
| SC1=NOCC1 + ClCl ⇌ SC1=NOCC1Cl + Cl | chlorination of a saturated carbon | -1.170 | -1.150 | 19.4 |
| [SiH3]C1=NOCC1 + ClCl ⇌ [SiH3]C1=NOCC1Cl + Cl | chlorination of a saturated carbon | -1.228 | -1.210 | 20.5 |